## Calculated isomers (gas phase, 298.15 K)

### C7H9NO (±0.018 eV)

isomer,relative enthalpy (eV)
CO/C=C(/C#N)C1CC1,1.398
N#CC1=CCC[C@H]1CO,0.025
COC1=C[C@H](CC#N)C1,1.228
N#C/C(=C\CO)C1CC1,1.117
N#C[C@H]1CC[C@@H]1[C@H]1CO1,1.410
C=C[C@H]1C=C(C(N)=O)C1,0.766
N#CC/C(=C/O)C1CC1,0.926
N#CC[C@H]1C=C1CCO,1.971
N#CCC1=CCC[C@H]1O,0.000
COC[C@H]1C=C(C#N)C1,1.549
CO[C@H]1CCC=C1C#N,0.448
CO/C(=C\C#N)C1CC1,1.187

### C9H16N2OS (±0.01 eV)

isomer,relative enthalpy (eV)
NC(=O)[C@H]1NC[C@@H]2CCCC[C@@H]2S1,0.179
NC(=O)[C@H]1NC[C@H]2CCCC[C@@H]2S1,0.035
NC(=O)[C@H]1NC[C@H]2CCCC[C@H]2S1,0.067
NC(=O)[C@H]1NC[C@@H]2CCCC[C@H]2S1,0.000

### C5H4N2O4 (±0.02 eV)

isomer,relative enthalpy (eV)
N#CCC(=O)CC(=O)[N+](=O)[O-],4.103
NC(=O)c1cc(C(=O)O)no1,1.157
O=C(O)CC(=O)c1ncon1,1.651
O=Cn1ncc(C(=O)O)c1O,0.567
O=C(O)c1cc(C(=O)O)[nH]n1,0.000